A relaxed molecule: calculated positions (Å); atoms in no particular order

{"atoms": ["C", "O", "H", "C", "C", "C", "O", "H", "H", "H", "H", "C", "N", "H", "H", "H", "H"],
 "positions": [[-0.853, -2.656, 0.109], [0.442, 3.217, -0.226], [0.141, 2.585, 2.194], [0.49, 2.071, 0.161], [0.233, 1.687, 1.591], [-0.413, -0.883, -1.342], [-1.025, -2.058, -1.176], [-1.404, -3.588, 0.072], [0.201, -2.837, 0.303], [1.034, 1.049, 1.96], [-1.248, -2.005, 0.886], [0.858, 0.96, -0.811], [0.272, -0.314, -0.445], [1.947, 0.869, -0.763], [-0.683, 1.099, 1.647], [-0.586, -0.495, -2.345], [0.595, 1.299, -1.817]]}

Bonds of each atom but hydrogen, with their lengths:
C1: O7 1.428, H8 1.083, H9 1.087, H11 1.088
O2: C4 1.211
C4: O2 1.211, C5 1.503, C12 1.521
C5: H3 1.086, C4 1.503, H10 1.088, H15 1.090
C6: O7 1.335, N13 1.264, H16 1.089
O7: C1 1.428, C6 1.335
C12: C4 1.521, N13 1.449, H14 1.094, H17 1.094
N13: C6 1.264, C12 1.449

Double bonds: O2=C4, C6=N13

C6=N13 E: O7 and C12 on opposite sides

SMILES: CO/C=N/CC(C)=O

Atoms in the order of the SMILES: C1, O7, C6, N13, C12, C4, C5, O2